# Calculated enthalpies of homolysis of O=[N+]([O-])C1CO1 (nitrooxirane) (gas phase, 298.15 K, from a machine-learned potential, ±0.4 kcal/mol)

bond	radicals formed	enthalpy of homolysis (kcal/mol)
C-H	O=[N+]([O-])[C]1CO1 + [H] (hydrogen atom)	107.3
C-H	O=[N+]([O-])C1[CH]O1 + [H] (hydrogen atom)	105.5
C-N	O=[N+][O-] + [CH]1CO1	64.3